**Conformers, computed (gas phase, atoms numbered as in the SMILES, hydrogens last, from a machine-learned potential, ±0.004 eV)**

C[C@H](c1nnn[nH]1)[C@]12CCN[C@H]1[C@H]2N(O)CNC1CCCCC1

| conformer | shape | relative energy (eV) |
| --- | --- | --- |
| 1 | C1-C2-C3-N4 23°; C1-C2-C8-C9 59°; C12-C13-N14-O15 155°; C13-N14-O15-H36 -137°; C13-N14-C16-N17 78°; N17 on C18 equatorial; hydrogen bond N7-H···O15 1.94 Å | 0.000 |
| 2 | C1-C2-C3-N4 -13°; C1-C2-C8-C9 -159°; C12-C13-N14-O15 -81°; C13-N14-O15-H36 -173°; C13-N14-C16-N17 176°; N17 on C18 equatorial; hydrogen bond O15-H···N17 2.21 Å | 0.252 |
| 3 | C1-C2-C3-N4 -36°; C1-C2-C8-C9 -74°; C12-C13-N14-O15 -91°; C13-N14-O15-H36 123°; C13-N14-C16-N17 -165°; N17 on C18 equatorial | 0.253 |
| 4 | C1-C2-C3-N4 127°; C1-C2-C8-C9 52°; C12-C13-N14-O15 -77°; C13-N14-O15-H36 91°; C13-N14-C16-N17 -166°; N17 on C18 equatorial | 0.296 |
| 5 | C1-C2-C3-N4 134°; C1-C2-C8-C9 -176°; C12-C13-N14-O15 165°; C13-N14-O15-H36 -117°; C13-N14-C16-N17 -50°; N17 on C18 equatorial | 0.371 |

Cc1ccc([C@@H]2CC[C@H](C)CC2)cc1

| conformer | shape | relative energy (eV) |
| --- | --- | --- |
| 1 | C4-C5-C6-C7 -118°; C5 on C6 equatorial; C10 on C9 axial | 0.000 |
| 2 | C4-C5-C6-C7 -126° | 0.201 |
| 3 | C4-C5-C6-C7 69° | 0.236 |
| 4 | C4-C5-C6-C7 -111° | 0.237 |